Geometry and vibrations (computed, gas phase, Å, at the energy minimum)

**CC(=O)NC(=O)/C=C\[C@H](O)F, C6H8FNO3**

Harmonic vibrations (cm^-1): 23, 52, 88, 119, 131, 201, 224, 257, 318, 357, 426, 451, 507, 560, 572, 673, 676, 710, 747, 801, 839, 864, 917, 980, 998, 1027, 1053, 1068, 1182, 1202, 1256, 1293, 1368, 1397, 1417, 1438, 1461, 1481, 1512, 1526, 1696, 1747, 1791, 3071, 3116, 3148, 3166, 3182, 3188, 3582, 3604
Zero-point energy: 380 kJ/mol
Entropy at 298.15 K (vibrations below 60 cm^-1 counted as 60): 437.1 J/(mol K)
Rotational constants (GHz): 2.480, 0.553, 0.510

19
C6H8FNO3
C -2.020 -0.856 1.496
C 2.384 0.552 -0.244
F 1.886 -0.915 -1.995
C 2.263 0.405 -1.747
H -3.924 -0.938 0.624
N -0.678 -0.441 1.402
C -0.018 0.186 0.372
H 3.236 0.537 -2.214
H -0.138 -0.713 2.210
O 1.401 1.273 -2.346
H 0.552 1.193 -1.877
C -2.944 -0.556 0.359
H 1.680 0.517 1.716
H 3.386 0.740 0.119
H -2.984 0.515 0.173
O -2.351 -1.437 2.502
C 1.415 0.434 0.669
O -0.566 0.521 -0.663
H -2.581 -1.017 -0.556

**COCC(=O)Nc1cccc(S)c1, C9H11NO2S**

Harmonic vibrations (cm^-1): 28, 58, 71, 91, 111, 133, 154, 185, 228, 253, 286, 315, 362, 416, 443, 479, 539, 568, 602, 665, 682, 698, 733, 786, 884, 908, 917, 950, 980, 982, 1013, 1024, 1038, 1113, 1135, 1163, 1187, 1190, 1235, 1260, 1264, 1276, 1314, 1348, 1396, 1468, 1480, 1501, 1502, 1511, 1520, 1582, 1639, 1645, 1758, 2720, 3009, 3014, 3056, 3072, 3152, 3176, 3188, 3205, 3242, 3598
Zero-point energy: 493 kJ/mol
Entropy at 298.15 K (vibrations below 60 cm^-1 counted as 60): 486.1 J/(mol K)
Rotational constants (GHz): 1.612, 0.312, 0.262

24
C9H11NO2S
C 3.160 -2.475 -1.743
H -3.301 3.158 -0.471
N 0.274 -0.228 -0.127
C -2.366 1.520 2.619
C -1.444 0.559 3.015
H 2.230 -0.176 -2.558
H -3.040 1.963 3.339
S -3.596 3.136 0.832
H 1.044 -1.445 -2.900
H 3.939 -1.835 -2.164
C -0.629 0.384 0.757
O 2.135 -1.700 -1.158
C -1.548 1.347 0.344
H 0.140 -0.758 2.409
C -2.412 1.909 1.283
C -0.577 -0.010 2.096
H -1.403 0.252 4.050
H 3.585 -3.094 -0.959
C 0.425 -0.018 -1.458
C 1.511 -0.862 -2.100
H 2.761 -3.115 -2.534
O -0.213 0.761 -2.141
H 0.900 -0.916 0.261
H -1.576 1.642 -0.692

**COc1ccc(C(C)=S)cc1, C9H10OS**

Harmonic vibrations (cm^-1): 36, 74, 128, 166, 210, 241, 252, 302, 328, 411, 420, 445, 486, 530, 563, 642, 653, 740, 812, 819, 857, 906, 957, 1002, 1025, 1026, 1075, 1094, 1132, 1182, 1196, 1213, 1219, 1290, 1307, 1339, 1356, 1396, 1455, 1480, 1492, 1493, 1508, 1516, 1549, 1618, 1650, 3027, 3033, 3098, 3098, 3164, 3164, 3198, 3207, 3211, 3225
Zero-point energy: 443 kJ/mol
Entropy at 298.15 K (vibrations below 60 cm^-1 counted as 60): 423.9 J/(mol K)
Rotational constants (GHz): 2.813, 0.464, 0.401

21
C9H10OS
C -3.001 -1.734 0.351
O 2.508 1.607 -0.361
H -3.138 -1.433 -0.689
C -0.525 -1.154 0.338
H 1.669 2.910 -1.742
C -0.846 0.135 -0.091
C 2.190 2.921 -0.783
H -3.261 -0.879 0.977
C 0.836 -1.462 0.516
C 1.817 -0.528 0.274
H -1.877 0.417 -0.243
H 1.101 -2.456 0.847
H -0.159 2.077 -0.666
C 0.135 1.092 -0.338
H 3.138 3.437 -0.891
S -1.255 -3.669 1.116
H -3.670 -2.557 0.577
C 1.474 0.760 -0.154
C -1.576 -2.153 0.593
H 1.578 3.433 -0.040
H 2.863 -0.766 0.409

**COC(N)(CSC)OC, C5H13NO2S**

Harmonic vibrations (cm^-1): 50, 65, 101, 109, 146, 166, 192, 228, 232, 260, 300, 312, 381, 404, 487, 568, 647, 725, 767, 816, 846, 861, 945, 983, 1002, 1074, 1112, 1153, 1186, 1188, 1194, 1223, 1234, 1248, 1312, 1340, 1358, 1449, 1466, 1471, 1479, 1492, 1496, 1508, 1521, 1533, 1638, 3028, 3046, 3052, 3061, 3098, 3123, 3124, 3140, 3144, 3153, 3169, 3508, 3615
Zero-point energy: 494 kJ/mol
Entropy at 298.15 K (vibrations below 60 cm^-1 counted as 60): 448.7 J/(mol K)
Rotational constants (GHz): 2.007, 0.938, 0.857

22
C5H13NO2S
O -0.884 0.147 -0.289
C -1.818 -0.273 -1.278
H 0.367 1.559 -1.807
H 0.016 -2.233 0.764
H 1.175 1.136 0.768
H -1.106 0.567 3.770
C 0.331 -0.551 -0.302
H -2.671 0.392 -1.181
H 2.173 -0.327 0.748
N 0.115 -1.966 -0.208
H 0.899 -2.454 -0.615
C 1.155 0.050 0.844
H 1.538 0.902 -2.971
C -0.759 0.729 2.753
C 1.257 0.941 -1.923
H -0.421 1.758 2.652
H -2.120 -1.304 -1.113
S 0.620 -0.404 2.503
O 1.008 -0.397 -1.530
H 2.078 1.383 -1.355
H -1.559 0.530 2.048
H -1.395 -0.184 -2.278